# Calculated conformers of OC[C@@H]1C=C[C@H](S)C=C1 (isolated molecules, atoms numbered as in the SMILES, hydrogens last, from a machine-learned potential, ±0.1 kcal/mol)

conformer	shape	ΔE (kcal/mol)
1	H10-O1-C2-C3 -58°; O1-C2-C3-C4 58°; C5-C6-S7-H17 -74°	0.00
2	H10-O1-C2-C3 -175°; O1-C2-C3-C4 -172°; C5-C6-S7-H17 -64°	1.23
3	H10-O1-C2-C3 74°; O1-C2-C3-C4 -62°; C5-C6-S7-H17 -64°	1.27
4	H10-O1-C2-C3 -179°; O1-C2-C3-C4 62°; C5-C6-S7-H17 -62°	1.37
5	H10-O1-C2-C3 40°; O1-C2-C3-C4 57°; C5-C6-S7-H17 59°	2.11